**Isomers, computed (isolated molecules, 298.15 K)**

C9H14O (±0.009 eV):

isomer: relative enthalpy (eV)
- CC(=O)C/C=C/C1CCC1: 0.000
- CC(=O)C/C=C\C1CCC1: 0.038

C2H4N2O (±0.007 eV):

- N/N=C\C=O: 0.000
- N/N=C/C=O: 0.032

C7H17NOSi (±0.02 eV):

- CC(=O)N(C)C[Si](C)(C)C: 0.000
- C[Si](C)(C)C(=N)CCCO: 0.711

C11H10F2O3 (±0.011 eV):

- O=C1OC[C@@H](Oc2ccccc2)[C@@H]1C(F)F: 0.000
- O=C1OC[C@@H](Oc2ccccc2)[C@H]1C(F)F: 0.122

C13H13N3OS2 (±0.013 eV):

- OCC[C@@H]1c2ccccc2S[C@H]1/C=N/c1ncsn1: 0.000
- OCC[C@@H]1c2ccccc2S[C@@H]1/C=N/c1ncsn1: 0.089
- OCC[C@@H]1c2ccccc2S[C@H]1/C=N\c1ncsn1: 0.142
- OCC[C@@H]1c2ccccc2S[C@@H]1/C=N\c1ncsn1: 0.193

C6H8F2 (±0.008 eV):

- C=C[C@@H]1C[C@H]1C(F)F: 0.000
- C=C[C@@H]1C[C@@H]1C(F)F: 0.010

C14H19N5O2 (±0.013 eV):

- O=C(c1nnc2c(n1)OCCC2)[C@@H]1CC[C@H]2NCN[C@H]2C1: 0.000
- O=C(c1nnc2c(n1)OCCC2)[C@@H]1CC[C@@H]2NCN[C@@H]2C1: 0.012
- O=C(c1nnc2c(n1)OCCC2)[C@@H]1CC[C@H]2NCN[C@@H]2C1: 0.054
- O=C(c1nnc2c(n1)OCCC2)[C@@H]1CC[C@@H]2NCN[C@H]2C1: 0.278

C16H13N (±0.03 eV):

- Nc1ccc2cccc(-c3ccccc3)c2c1: 0.000
- C=Cc1c[nH]c2cc(-c3ccccc3)ccc12: 0.742